**Electron affinities of radicals (computed, gas phase, 298.15 K, ±0.5 kcal/mol)**

radical,anion,electron affinity (kcal/mol)
CC(=O)O[CH]C(=O)NCC1CC1,CC(=O)O[CH-]C(=O)NCC1CC1,36.7
[CH2]C(=O)NCc1ccco1,[CH2-]C(=O)NCc1ccco1,38.4
[CH2]C(=O)NCc1cccs1,[CH2-]C(=O)NCc1cccs1,40.6
[CH2]C(=O)NCc1ccc(F)cc1,[CH2-]C(=O)NCc1ccc(F)cc1,41.9
CC(=O)OCC(=O)N[CH]C(N)=O,CC(=O)OCC(=O)N[CH-]C(N)=O,44.2
CC(=O)OCC(=O)N[CH]C(=O)O,CC(=O)OCC(=O)N[CH-]C(=O)O,45.2
CC(=O)O[CH]C(=O)NCC(=O)O,CC(=O)O[CH-]C(=O)NCC(=O)O,46.0
CC(=O)O[CH]C(=O)NCC(N)=O,CC(=O)O[CH-]C(=O)NCC(N)=O,47.5
[CH2]C(=O)OCC(=O)NCC1CC1,[CH2-]C(=O)OCC(=O)NCC1CC1,55.9
[CH2]C(=O)OCC(=O)NCC(N)=O,[CH2-]C(=O)OCC(=O)NCC(N)=O,62.5
CC(=O)[N]Cc1ccco1,CC(=O)[N-]Cc1ccco1,66.6
CC(=O)OCC(=O)[N]CC1CC1,CC(=O)OCC(=O)[N-]CC1CC1,68.0
[CH2]C(=O)OCC(=O)NCC(=O)O,[CH2-]C(=O)OCC(=O)NCC(=O)O,68.1
CC(=O)[N]Cc1cccs1,CC(=O)[N-]Cc1cccs1,68.1
CC(=O)[N]Cc1ccc(F)cc1,CC(=O)[N-]Cc1ccc(F)cc1,68.2
CC(=O)OCC(=O)[N]CC(N)=O,CC(=O)OCC(=O)[N-]CC(N)=O,80.2
CC(=O)OCC(=O)NCC([NH])=O,CC(=O)OCC(=O)NCC([NH-])=O,84.1
CC(=O)OCC(=O)[N]CC(=O)O,CC(=O)OCC(=O)[N-]CC(=O)O,88.7
CC(=O)OCC(=O)NCC([O])=O,CC(=O)OCC(=O)NCC(=O)[O-],97.2